Deprotonation enthalpies of O=S(=O)(Nc1cc(B(O)O)ncc1O)c1cn[nH]n1, computed (isolated molecules, 298.15 K, ±0.03 eV)

ion formed	atom	deprotonation enthalpy (eV)
O=S(=O)(Nc1cc(B(O)O)ncc1O)c1cn[n-]n1	N	13.388
O=S(=O)(Nc1cc(B(O)O)ncc1[O-])c1cn[nH]n1	O	13.882
O=S(=O)([N-]c1cc(B(O)O)ncc1O)c1cn[nH]n1	N	14.188
O=S(=O)(Nc1cc(B([O-])O)ncc1O)c1cn[nH]n1	O	15.177